Computed torsional profiles (gas phase, the rest relaxed at each angle, atoms numbered as in the SMILES, hydrogens last, ±0.4 kJ/mol)

Fc1ccc(/C=C/C[SiH3])cc1:

| C4-C5-C6-C7 angle (degrees) | energy (kJ/mol) |
| --- | --- |
| 0 | 0.1 |
| 30 | 0.7 |
| 60 | 7.8 |
| 90 | 14.1 |
| 120 | 7.7 |
| 150 | 0.8 |
| 180 | 0.1 |
| 210 | 0.8 |
| 240 | 7.7 |
| 270 | 14.1 |
| 300 | 7.8 |
| 330 | 0.7 |

FCc1cccnc1:

| F1-C2-C3-C4 angle (degrees) | energy (kJ/mol) |
| --- | --- |
| 0 | 1.2 |
| 30 | 0.7 |
| 60 | 0.1 |
| 90 | 0.4 |
| 120 | 2.0 |
| 150 | 2.9 |
| 180 | 3.2 |
| 210 | 2.9 |
| 240 | 2.0 |
| 270 | 0.4 |
| 300 | 0.1 |
| 330 | 0.7 |